## Enthalpies of isomers (calculated, gas phase, 298.15 K)

### C20H34OS (±1.3 kJ/mol)

{"isomer": "CC(C)[C@@H]1CC[C@](CCC2CC2)(CC(=O)[C@@H]2CCCSC2)C1", "relative_enthalpy_kj_per_mol": 0}
{"isomer": "CC(C)[C@@H]1CC[C@@](CCC2CC2)(CC(=O)[C@H]2CCCSC2)C1", "relative_enthalpy_kj_per_mol": 6}
{"isomer": "CC(C)[C@@H]1CC[C@](CCC2CC2)(CC(=O)[C@H]2CCCSC2)C1", "relative_enthalpy_kj_per_mol": 12}
{"isomer": "CC(C)[C@@H]1CC[C@@](CCC2CC2)(CC(=O)[C@@H]2CCCSC2)C1", "relative_enthalpy_kj_per_mol": 12}

### C7H13N3 (±1.9 kJ/mol)

{"isomer": "CC(C)(C)c1nc(N)c[nH]1", "relative_enthalpy_kj_per_mol": 0}
{"isomer": "CC(C)c1c[nH]c(CN)n1", "relative_enthalpy_kj_per_mol": 15}
{"isomer": "CC(C)c1nc(CN)c[nH]1", "relative_enthalpy_kj_per_mol": 21}
{"isomer": "CCc1c[nH]c(N(C)C)n1", "relative_enthalpy_kj_per_mol": 59}
{"isomer": "CCc1nc(N(C)C)c[nH]1", "relative_enthalpy_kj_per_mol": 61}

### C15H24N6S2 (±1.4 kJ/mol)

{"isomer": "CC(C)(C)[C@@H]1C[C@@](CN)(CSc2cc3nnsc3nn2)CCN1", "relative_enthalpy_kj_per_mol": 0}
{"isomer": "CC(C)(C)[C@@H]1C[C@](CN)(CSc2cc3nnsc3nn2)CCN1", "relative_enthalpy_kj_per_mol": 3}

### C8H8N2O (±2 kJ/mol)

{"isomer": "N#C[C@@H](O)Cc1ccncc1", "relative_enthalpy_kj_per_mol": 0}
{"isomer": "C/N=C(/CC#N)c1ccco1", "relative_enthalpy_kj_per_mol": 85}
{"isomer": "C#CCc1ccnc(CO)n1", "relative_enthalpy_kj_per_mol": 122}

### C6H12O3 (±0.8 kJ/mol)

{"isomer": "OC[C@@H]1CCC[C@@H](O)O1", "relative_enthalpy_kj_per_mol": 0}
{"isomer": "OC[C@@H]1CCC[C@H](O)O1", "relative_enthalpy_kj_per_mol": 3}

### C5H8BrN (±0.7 kJ/mol)

{"isomer": "C=CC/N=C/CBr", "relative_enthalpy_kj_per_mol": 0}
{"isomer": "C=CC/N=C\\CBr", "relative_enthalpy_kj_per_mol": 15}

### C7H10BNO4 (±2 kJ/mol)

{"isomer": "C=CC[C@@H]1C(=O)NC(=O)[C@H]1B(O)O", "relative_enthalpy_kj_per_mol": 0}
{"isomer": "O=C1NC(=O)[C@@H](C2CC2)[C@@H]1B(O)O", "relative_enthalpy_kj_per_mol": 30}
{"isomer": "C#C[C@@]1(C(=O)O)CCN(B(O)O)C1", "relative_enthalpy_kj_per_mol": 129}
{"isomer": "C#C[C@@]1(B(O)O)CO[C@@H](C(N)=O)C1", "relative_enthalpy_kj_per_mol": 203}

### C13H13N (±3 kJ/mol)

{"isomer": "CCC=C=CCc1ccc(C#N)cc1", "relative_enthalpy_kj_per_mol": 0}
{"isomer": "N#CCC=C=CCCc1ccccc1", "relative_enthalpy_kj_per_mol": 3}
{"isomer": "C=C/C=C/C=C/C=C/c1ccncc1", "relative_enthalpy_kj_per_mol": 8}
{"isomer": "C#CCCC=C=Cc1ccc(N)cc1", "relative_enthalpy_kj_per_mol": 131}